## Computed conformers of CC(C)(C)C[Si](C)(C)n1nnnc1O (isolated molecules, atoms numbered as in the SMILES, hydrogens last, machine-learned potential, ±0.004 eV)

conformer	shape	ΔE (eV)
1	C1-C2-C5-Si6 170°; C2-C5-Si6-C7 174°; C5-Si6-N9-N10 119°; N12-C13-O14-H32 0°	0.000
2	C1-C2-C5-Si6 -74°; C2-C5-Si6-C7 173°; C5-Si6-N9-N10 -60°; N12-C13-O14-H32 0°	0.004
3	C1-C2-C5-Si6 169°; C2-C5-Si6-C7 53°; C5-Si6-N9-N10 114°; N12-C13-O14-H32 0°	0.039
4	C1-C2-C5-Si6 72°; C2-C5-Si6-C7 79°; C5-Si6-N9-N10 0°; N12-C13-O14-H32 0°	0.047